## Computed conformers of CC(=O)C[C@@H](O)[C@H](O)Cc1ccc(N)cc1 (gas phase, atoms numbered as in the SMILES, hydrogens last, ±0.1 kcal/mol)

conformer: shape | relative energy (kcal/mol)
- 1: C1-C2-C4-C5 169°; C2-C4-C5-O6 59°; C4-C5-O6-H23 -57°; C4-C5-C7-O8 -63°; C5-C7-O8-H25 -51°; hydrogen bond O6-H···O3 2.00 Å; hydrogen bond O8-H···O6 2.25 Å | 0.00
- 2: C1-C2-C4-C5 176°; C2-C4-C5-O6 166°; C4-C5-O6-H23 -167°; C4-C5-C7-O8 -75°; C5-C7-O8-H25 -36°; hydrogen bond O8-H···O6 2.09 Å | 1.86